## Calculated conformers (gas phase, atoms numbered as in the SMILES, hydrogens last, machine-learned potential, ±0.4 kJ/mol)

### O=S(=O)(Nc1ccccc1)[C@@]12CCOC[C@@H]1CCCS2

conformer: shape | relative energy (kJ/mol)
1: O1-S2-N4-C5 43°; S2-N4-C5-C6 132°; O1-S2-C11-C12 -55°; S2 on C11 equatorial; S20 on C11 axial; C17 on C16 equatorial; S2 on C11 axial; C12 on C11 equatorial; C15 on C16 axial | 0.0
2: O1-S2-N4-C5 -176°; S2-N4-C5-C6 52°; O1-S2-C11-C12 -60°; S2 on C11 equatorial; S20 on C11 axial; C17 on C16 equatorial; S2 on C11 axial; C12 on C11 equatorial; C15 on C16 axial | 6.9
3: O1-S2-N4-C5 45°; S2-N4-C5-C6 -49°; O1-S2-C11-C12 179°; S2 on C11 equatorial; S20 on C11 axial; C17 on C16 equatorial; S2 on C11 axial; C12 on C11 equatorial; C15 on C16 axial | 10.0
4: O1-S2-N4-C5 -137°; S2-N4-C5-C6 146°; O1-S2-C11-C12 -61°; S2 on C11 equatorial; S20 on C11 axial; C17 on C16 equatorial; S2 on C11 axial; C12 on C11 equatorial; C15 on C16 axial | 10.4
5: O1-S2-N4-C5 -151°; S2-N4-C5-C6 -8°; O1-S2-C11-C12 -60°; S2 on C11 equatorial; S20 on C11 axial; C17 on C16 equatorial; S2 on C11 axial; C12 on C11 equatorial; C15 on C16 axial | 10.6

### O=S(=O)(Nc1ccccc1)[C@@H]1CC[C@@H]2CCCC[C@H]21

1: O1-S2-N4-C5 63°; S2-N4-C5-C6 129°; O1-S2-C11-C12 -176°; C13 on C14 equatorial; C11 on C19 equatorial | 0.0
2: O1-S2-N4-C5 175°; S2-N4-C5-C6 -154°; O1-S2-C11-C12 67°; C13 on C14 equatorial; C11 on C19 equatorial | 2.5
3: O1-S2-N4-C5 -178°; S2-N4-C5-C6 -132°; O1-S2-C11-C12 -54°; C13 on C14 equatorial; C11 on C19 equatorial | 2.6
4: O1-S2-N4-C5 30°; S2-N4-C5-C6 -83°; O1-S2-C11-C12 179°; C13 on C14 equatorial; C11 on C19 equatorial | 10.2

### O=S(=O)(Nc1ccccc1)[C@@H]1CC[C@H]2CCCC[C@@H]21

1: O1-S2-N4-C5 -170°; S2-N4-C5-C6 -56°; O1-S2-C11-C12 55°; C13 on C14 equatorial; C11 on C19 equatorial | 0.0
2: O1-S2-N4-C5 -60°; S2-N4-C5-C6 39°; O1-S2-C11-C12 -58°; C13 on C14 equatorial; C11 on C19 equatorial | 0.6
3: O1-S2-N4-C5 -58°; S2-N4-C5-C6 39°; O1-S2-C11-C12 -57°; C13 on C14 equatorial; C11 on C19 equatorial | 0.8
4: O1-S2-N4-C5 172°; S2-N4-C5-C6 143°; O1-S2-C11-C12 179°; C13 on C14 equatorial; C11 on C19 equatorial | 9.3

### O=S(=O)(Nc1ccccc1)[C@@H]1CC[C@@H]2CCCCC[C@@H]2C1

1: O1-S2-N4-C5 62°; S2-N4-C5-C6 132°; O1-S2-C11-C12 -176°; S2 on C11 equatorial; C15 on C14 axial; C19 on C20 equatorial | 0.0
2: O1-S2-N4-C5 48°; S2-N4-C5-C6 133°; O1-S2-C11-C12 71°; S2 on C11 equatorial; C15 on C14 axial; C19 on C20 equatorial | 4.7
3: O1-S2-N4-C5 22°; S2-N4-C5-C6 -93°; O1-S2-C11-C12 -176°; S2 on C11 equatorial; C15 on C14 axial; C19 on C20 equatorial | 11.2
4: O1-S2-N4-C5 169°; S2-N4-C5-C6 49°; O1-S2-C11-C12 68° | 12.3

### O=S(=O)(Nc1ccccc1)[C@@H]1CC[C@@H]2CCCCC[C@H]2C1

1: O1-S2-N4-C5 169°; S2-N4-C5-C6 -131°; O1-S2-C11-C12 77°; S2 on C11 axial; C15 on C14 equatorial; C19 on C20 equatorial | 0.0
2: O1-S2-N4-C5 61°; S2-N4-C5-C6 134°; O1-S2-C11-C12 -174°; S2 on C11 axial; C15 on C14 equatorial; C19 on C20 equatorial | 0.4
3: O1-S2-N4-C5 170°; S2-N4-C5-C6 52°; O1-S2-C11-C12 75°; S2 on C11 axial; C15 on C14 equatorial; C19 on C20 equatorial | 1.5
4: O1-S2-N4-C5 -42°; S2-N4-C5-C6 -148°; O1-S2-C11-C12 175°; S2 on C11 axial; C15 on C14 equatorial; C19 on C20 equatorial | 2.5

### O=S(=O)(Nc1ccccc1)[C@@H]1CC[C@H]2CCCCC[C@@H]2C1

1: O1-S2-N4-C5 177°; S2-N4-C5-C6 52°; O1-S2-C11-C12 -56°; S2 on C11 equatorial; C15 on C14 equatorial; C19 on C20 equatorial | 0.0
2: O1-S2-N4-C5 47°; S2-N4-C5-C6 -45°; O1-S2-C11-C12 70°; S2 on C11 equatorial; C15 on C14 equatorial; C19 on C20 equatorial | 2.8
3: O1-S2-N4-C5 22°; S2-N4-C5-C6 9°; O1-S2-C11-C12 68°; S2 on C11 equatorial; C15 on C14 equatorial; C19 on C20 equatorial | 5.6
4: O1-S2-N4-C5 13°; S2-N4-C5-C6 24°; O1-S2-C11-C12 67°; S2 on C11 equatorial; C15 on C14 equatorial; C19 on C20 equatorial | 6.0
5: O1-S2-N4-C5 -61°; S2-N4-C5-C6 54°; O1-S2-C11-C12 -62°; S2 on C11 equatorial; C15 on C14 equatorial; C19 on C20 equatorial | 8.5